Enthalpies of homolysis of C=CC=C(CF)C(=O)O, computed (gas phase, 298.15 K, from a machine-learned potential, ±0.5 kcal/mol)

bond: radicals formed, enthalpy of homolysis (kcal/mol)
- C-C: [CH]=C + [CH]=C(CF)C(=O)O, 116.6
- C-H: [CH]=CC=C(CF)C(=O)O + [H], 112.2
- O-H: C=CC=C(CF)C([O])=O + [H], 109.4
- C-O: C=CC=C([C]=O)CF + [OH], 107.1
- C-C: C=CC=[C]CF + O=[C]O, 103.1
- C-C: C=CC=[C]C(=O)O + [CH2]F, 102.4
- C-H: C=C[C]=C(CF)C(=O)O + [H], 102.3
- C-H: C=[C]C=C(CF)C(=O)O + [H], 97.4
- C-F: [CH2]C(=CC=C)C(=O)O + [F], 92.9
- C-H: C=CC=C([CH]F)C(=O)O + [H], 81.0